Computed effects of one substituent (isolated molecules, 298.15 K, machine-learned potential, ±1.9 kJ/mol)

**Bond dissociation enthalpy**

substituent: molecule | product | bond dissociation enthalpy (kJ/mol)
vinyl: C=CCNS(=O)(=O)c1cccc([N+](=O)[O-])c1 | C=C[CH]NS(=O)(=O)c1cccc([N+](=O)[O-])c1 + [H] | 339.0
formyl: O=CCNS(=O)(=O)c1cccc([N+](=O)[O-])c1 | O=C[CH]NS(=O)(=O)c1cccc([N+](=O)[O-])c1 + [H] | 343.4
acetyl: CC(=O)CNS(=O)(=O)c1cccc([N+](=O)[O-])c1 | CC(=O)[CH]NS(=O)(=O)c1cccc([N+](=O)[O-])c1 + [H] | 353.2
ethynyl: C#CCNS(=O)(=O)c1cccc([N+](=O)[O-])c1 | C#C[CH]NS(=O)(=O)c1cccc([N+](=O)[O-])c1 + [H] | 354.7
carbamoyl: NC(=O)CNS(=O)(=O)c1cccc([N+](=O)[O-])c1 | NC(=O)[CH]NS(=O)(=O)c1cccc([N+](=O)[O-])c1 + [H] | 366.3
methoxycarbonyl: COC(=O)CNS(=O)(=O)c1cccc([N+](=O)[O-])c1 | COC(=O)[CH]NS(=O)(=O)c1cccc([N+](=O)[O-])c1 + [H] | 366.8
cyano: N#CCNS(=O)(=O)c1cccc([N+](=O)[O-])c1 | N#C[CH]NS(=O)(=O)c1cccc([N+](=O)[O-])c1 + [H] | 367.2
methylthio: CSCNS(=O)(=O)c1cccc([N+](=O)[O-])c1 | CS[CH]NS(=O)(=O)c1cccc([N+](=O)[O-])c1 + [H] | 380.7
dimethylamino: CN(C)CNS(=O)(=O)c1cccc([N+](=O)[O-])c1 | CN(C)[CH]NS(=O)(=O)c1cccc([N+](=O)[O-])c1 + [H] | 384.5
cyclopropyl: O=[N+]([O-])c1cccc(S(=O)(=O)NCC2CC2)c1 | O=[N+]([O-])c1cccc(S(=O)(=O)N[CH]C2CC2)c1 + [H] | 392.7
aminomethyl: NCCNS(=O)(=O)c1cccc([N+](=O)[O-])c1 | NC[CH]NS(=O)(=O)c1cccc([N+](=O)[O-])c1 + [H] | 393.8
methyl: CCNS(=O)(=O)c1cccc([N+](=O)[O-])c1 | C[CH]NS(=O)(=O)c1cccc([N+](=O)[O-])c1 + [H] | 395.0
ethyl: CCCNS(=O)(=O)c1cccc([N+](=O)[O-])c1 | CC[CH]NS(=O)(=O)c1cccc([N+](=O)[O-])c1 + [H] | 395.1
methoxy: COCNS(=O)(=O)c1cccc([N+](=O)[O-])c1 | CO[CH]NS(=O)(=O)c1cccc([N+](=O)[O-])c1 + [H] | 396.7
H: CNS(=O)(=O)c1cccc([N+](=O)[O-])c1 | [CH2]NS(=O)(=O)c1cccc([N+](=O)[O-])c1 + [H] | 398.8
trifluoromethyl: O=[N+]([O-])c1cccc(S(=O)(=O)NCC(F)(F)F)c1 | O=[N+]([O-])c1cccc(S(=O)(=O)N[CH]C(F)(F)F)c1 + [H] | 402.7
chloro: O=[N+]([O-])c1cccc(S(=O)(=O)NCCl)c1 | O=[N+]([O-])c1cccc(S(=O)(=O)N[CH]Cl)c1 + [H] | 403.1
bromo: O=[N+]([O-])c1cccc(S(=O)(=O)NCBr)c1 | O=[N+]([O-])c1cccc(S(=O)(=O)N[CH]Br)c1 + [H] | 405.0
acetoxy: CC(=O)OCNS(=O)(=O)c1cccc([N+](=O)[O-])c1 | CC(=O)O[CH]NS(=O)(=O)c1cccc([N+](=O)[O-])c1 + [H] | 415.1
fluoro: O=[N+]([O-])c1cccc(S(=O)(=O)NCF)c1 | O=[N+]([O-])c1cccc(S(=O)(=O)N[CH]F)c1 + [H] | 420.3

substituent: molecule | product | bond dissociation enthalpy (kJ/mol)
H: CCC(=O)N(C)C | [CH2]C + CN(C)[C]=O | 353.8
isopropyl: CCC(=O)N(C)CC(C)C | [CH2]C + CC(C)CN(C)[C]=O | 354.7
methyl: CCC(=O)N(C)CC | [CH2]C + CCN(C)[C]=O | 355.0
tert-butyl: CCC(=O)N(C)CC(C)(C)C | [CH2]C + CN([C]=O)CC(C)(C)C | 355.3
cyclopropyl: CCC(=O)N(C)CC1CC1 | [CH2]C + CN([C]=O)CC1CC1 | 355.3
amino: CCC(=O)N(C)CN | [CH2]C + CN([C]=O)CN | 355.9
phenyl: CCC(=O)N(C)Cc1ccccc1 | [CH2]C + CN([C]=O)Cc1ccccc1 | 356.0
aminomethyl: CCC(=O)N(C)CCN | [CH2]C + CN([C]=O)CCN | 357.0
vinyl: C=CCN(C)C(=O)CC | C=CCN(C)[C]=O + [CH2]C | 357.5
ethynyl: C#CCN(C)C(=O)CC | C#CCN(C)[C]=O + [CH2]C | 357.5
benzyl: CCC(=O)N(C)CCc1ccccc1 | [CH2]C + CN([C]=O)CCc1ccccc1 | 358.4
hydroxymethyl: CCC(=O)N(C)CCO | [CH2]C + CN([C]=O)CCO | 358.8
fluoro: CCC(=O)N(C)CF | [CH2]C + CN([C]=O)CF | 360.3
acetoxy: CCC(=O)N(C)COC(C)=O | [CH2]C + CC(=O)OCN(C)[C]=O | 360.5
mercapto: CCC(=O)N(C)CS | [CH2]C + CN([C]=O)CS | 362.1
carboxy: CCC(=O)N(C)CC(=O)O | [CH2]C + CN([C]=O)CC(=O)O | 362.7
hydroxy: CCC(=O)N(C)CO | [CH2]C + CN([C]=O)CO | 363.2
chloro: CCC(=O)N(C)CCl | [CH2]C + CN([C]=O)CCl | 363.2
bromo: CCC(=O)N(C)CBr | [CH2]C + CN([C]=O)CBr | 365.3
nitro: CCC(=O)N(C)C[N+](=O)[O-] | [CH2]C + CN([C]=O)C[N+](=O)[O-] | 367.7

**Proton affinity**

substituent: molecule | product | proton affinity (kJ/mol)
cyano: N#CCNCC=O | N#CC[NH2+]CC=O | 855.3
fluoro: O=CCNCF | O=CC[NH2+]CF | 861.1
bromo: O=CCNCBr | O=CC[NH2+]CBr | 862.3
chloro: O=CCNCCl | O=CC[NH2+]CCl | 864.8
methylsulfonyl: CS(=O)(=O)CNCC=O | CS(=O)(=O)C[NH2+]CC=O | 882.0
hydroxy: O=CCNCO | O=CC[NH2+]CO | 897.6
mercapto: O=CCNCS | O=CC[NH2+]CS | 901.7
acetoxy: CC(=O)OCNCC=O | CC(=O)OC[NH2+]CC=O | 905.1
ethynyl: C#CCNCC=O | C#CC[NH2+]CC=O | 909.6
formyl: O=CCNCC=O | O=CC[NH2+]CC=O | 912.6
methylthio: CSCNCC=O | CSC[NH2+]CC=O | 915.3
H: CNCC=O | C[NH2+]CC=O | 919.0
vinyl: C=CCNCC=O | C=CC[NH2+]CC=O | 927.8
acetyl: CC(=O)CNCC=O | CC(=O)C[NH2+]CC=O | 929.1
isopropyl: CC(C)CNCC=O | CC(C)C[NH2+]CC=O | 940.1
phenyl: O=CCNCc1ccccc1 | O=CC[NH2+]Cc1ccccc1 | 940.3
hydroxymethyl: O=CCNCCO | O=CC[NH2+]CCO | 944.0
tert-butyl: CC(C)(C)CNCC=O | CC(C)(C)C[NH2+]CC=O | 944.4
benzyl: O=CCNCCc1ccccc1 | O=CC[NH2+]CCc1ccccc1 | 953.1
aminomethyl: NCCNCC=O | NCC[NH2+]CC=O | 962.4